# Conformers (computed, gas phase, atoms numbered as in the SMILES, hydrogens last, ±0.4 kJ/mol)

## N[C@H]1C(=O)OC[C@H]1N

conformer: shape | ΔE (kJ/mol)
1: H9-N1-C2-C3 -43°; C6-C7-N8-H15 -63° | 0.00
2: H9-N1-C2-C3 38°; C6-C7-N8-H15 -78° | 4.76
3: H9-N1-C2-C3 173°; C6-C7-N8-H15 -73° | 5.56
4: H9-N1-C2-C3 -43°; C6-C7-N8-H15 88° | 9.34
5: H9-N1-C2-C3 -161°; C6-C7-N8-H15 -157° | 12.98

## N[C@H]1COC(=O)[C@@H]1N

1: H9-N1-C2-C3 77°; C5-C7-N8-H15 68° | 0.00
2: H9-N1-C2-C3 -70°; C5-C7-N8-H15 147° | 3.17
3: H9-N1-C2-C3 65°; C5-C7-N8-H15 55° | 9.03
4: H9-N1-C2-C3 -53°; C5-C7-N8-H15 175° | 9.13
5: H9-N1-C2-C3 -49°; C5-C7-N8-H15 -42° | 12.36

## CC(C)c1coc(Cc2ccccc2)n1

1: C1-C2-C4-C5 -3°; O6-C7-C8-C9 -77°; C7-C8-C9-C10 118° | 0.00
2: C1-C2-C4-C5 5°; O6-C7-C8-C9 80°; C7-C8-C9-C10 66° | 0.13
3: C1-C2-C4-C5 -117°; O6-C7-C8-C9 -74°; C7-C8-C9-C10 120° | 0.48
4: C1-C2-C4-C5 -117°; O6-C7-C8-C9 -68°; C7-C8-C9-C10 124° | 0.77
5: C1-C2-C4-C5 120°; O6-C7-C8-C9 90°; C7-C8-C9-C10 151° | 4.60

## C=C(/C=C\OC)OC(C)=O

1: C1-C2-C3-C4 175°; C3-C4-O5-C6 160°; C1-C2-O7-C8 115°; C2-O7-C8-C9 172° | 0.00
2: C1-C2-C3-C4 -2°; C3-C4-O5-C6 -176°; C1-C2-O7-C8 114°; C2-O7-C8-C9 179° | 4.39
3: C1-C2-C3-C4 -3°; C3-C4-O5-C6 -177°; C1-C2-O7-C8 -114°; C2-O7-C8-C9 -179° | 4.45

## C=Cc1coc(OC(C)=O)n1

1: C1-C2-C3-C4 -180°; O5-C6-O7-C8 85°; C6-O7-C8-C9 178° | 0.00
2: C1-C2-C3-C4 -19°; O5-C6-O7-C8 -86°; C6-O7-C8-C9 -179° | 7.87
3: C1-C2-C3-C4 10°; O5-C6-O7-C8 -85°; C6-O7-C8-C9 -177° | 7.87
4: C1-C2-C3-C4 180°; O5-C6-O7-C8 -174°; C6-O7-C8-C9 5° | 14.19

## O[C@H]1CCC=C1C(F)(F)F

1: H11-O1-C2-C3 -172°; C5-C6-C7-F8 4° | 0.00
2: H11-O1-C2-C3 -73°; C5-C6-C7-F8 112° | 5.32
3: H11-O1-C2-C3 88°; C5-C6-C7-F8 -8° | 9.21